Computed enthalpies of isomers (gas phase, 298.15 K, ±1.2 kJ/mol)

C8H16F2N4O:

isomer,enthalpy above the lowest of these (kJ/mol)
CN1C[C@@H](NN)C[C@@]1(F)[C@](C)(F)C(N)=O,0
CN1C[C@@H](NN)C[C@@]1(F)[C@@](C)(F)C(N)=O,6
CN1C[C@@H](NN)C[C@]1(F)[C@](C)(F)C(N)=O,6
CN1C[C@@H](NN)C[C@]1(F)[C@@](C)(F)C(N)=O,7

C8H14O3:

isomer,enthalpy above the lowest of these (kJ/mol)
CO[C@@H]1C[C@H]2CCOC[C@H]2O1,0
CO[C@@H]1C[C@@H]2CCOC[C@@H]2O1,3
CO[C@@H]1C[C@@H]2CCOC[C@H]2O1,12
CO[C@@H]1C[C@H]2CCOC[C@@H]2O1,14

C3H6FNO2S:

isomer,enthalpy above the lowest of these (kJ/mol)
O=C(NCF)OCS,0
O=C(NCS)OCF,1
N[C@@H](F)C(=O)OCS,32
N[C@@H](S)C(=O)OCF,40
CS(=O)(=O)C(=N)CF,146
CS(=O)(=O)/C=N/CF,160
O=[N+]([O-])CSCCF,329
CS(=O)(=O)[C@@H]1C[N@@]1F,376

C9H12ClF4NO4:

isomer,enthalpy above the lowest of these (kJ/mol)
CCO[C@@]1(NC(=O)[C@H](F)Cl)OCC[C@@H]1OC(F)(F)F,0
CCO[C@@]1(NC(=O)[C@@H](F)Cl)OCC[C@@H]1OC(F)(F)F,1
CCO[C@@]1(NC(=O)[C@H](F)Cl)OCC[C@H]1OC(F)(F)F,7
CCO[C@@]1(NC(=O)[C@@H](F)Cl)OCC[C@H]1OC(F)(F)F,11

C11H21N5O3:

isomer,enthalpy above the lowest of these (kJ/mol)
CC(C)[C@@]1(CCc2ncon2)C[C@H](NCNN)OO1,0
CC(C)[C@@]1(CCc2ncon2)C[C@@H](NCNN)OO1,0

C17H30N4O2S:

isomer,enthalpy above the lowest of these (kJ/mol)
OC[C@@H](CCCCN1COC[C@@H]2CCCCS[C@H]2C1)c1c[nH]nn1,0
OC[C@@H](CCCCN1COC[C@@H]2CCCCS[C@@H]2C1)c1c[nH]nn1,3
OC[C@@H](CCCCN1COC[C@H]2CCCCS[C@@H]2C1)c1c[nH]nn1,4
OC[C@@H](CCCCN1COC[C@H]2CCCCS[C@H]2C1)c1c[nH]nn1,19